## Computed acidities (isolated molecules, 298.15 K, from a machine-learned potential, ±2 kJ/mol)

### CS(=O)C(C(=O)O)C(=O)O

ion formed: atom, deprotonation enthalpy (kJ/mol)
- CS(=O)[C-](C(=O)O)C(=O)O: C, 1324
- CS(=O)C(C(=O)[O-])C(=O)O: O, 1363

### CSC(C(=O)O)C(=O)O

- CS[C-](C(=O)O)C(=O)O: C, 1346
- CSC(C(=O)[O-])C(=O)O: O, 1386

### N#CC(C(=O)O)C(=O)O

- N#C[C-](C(=O)O)C(=O)O: C, 1276
- N#CC(C(=O)[O-])C(=O)O: O, 1280

### N#Cc1ccc(C(C(=O)O)C(=O)O)cc1

- N#Cc1ccc(C(C(=O)[O-])C(=O)O)cc1: O, 1296
- N#Cc1ccc([C-](C(=O)O)C(=O)O)cc1: C, 1329

### NCC(C(=O)O)C(=O)O

- NCC(C(=O)[O-])C(=O)O: O, 1342
- NC[C-](C(=O)O)C(=O)O: C, 1397

### O=C(O)C(C(=O)O)C(=O)O

- O=C(O)[C-](C(=O)O)C(=O)O: C, 1255

### O=C(O)C(C(=O)O)C(F)F

- O=C([O-])C(C(=O)O)C(F)F: O, 1311
- O=C(O)[C-](C(=O)O)C(F)F: C, 1335

### O=C(O)C(C(=O)O)C1CO1

- O=C([O-])C(C(=O)O)C1CO1: O, 1330
- O=C(O)[C-](C(=O)O)C1CO1: C, 1362

### O=C(O)C(C(=O)O)c1ccc(Cl)cc1

- O=C([O-])C(C(=O)O)c1ccc(Cl)cc1: O, 1314
- O=C(O)[C-](C(=O)O)c1ccc(Cl)cc1: C, 1353

### O=C(O)C(C(=O)O)c1ccccc1

- O=C([O-])C(C(=O)O)c1ccccc1: O, 1326
- O=C(O)[C-](C(=O)O)c1ccccc1: C, 1368

### O=C(O)C(C(=O)O)c1ccco1

- O=C([O-])C(C(=O)O)c1ccco1: O, 1325
- O=C(O)[C-](C(=O)O)c1ccco1: C, 1339

### O=C(O)C(C(=O)O)c1cccs1

- O=C([O-])C(C(=O)O)c1cccs1: O, 1321
- O=C(O)[C-](C(=O)O)c1cccs1: C, 1357